**Computed bond dissociation enthalpies (gas phase, 298.15 K, ±0.5 kcal/mol)**

CS(=O)C1CSCS1

bond: radicals formed; bond dissociation enthalpy (kcal/mol)
C-S: C[S]=O + [CH]1CSCS1; 46.5
C-S: methyl radical ([CH3]) + O=[S]C1CSCS1; 54.1
C-H: CS(=O)C1CS[CH]S1 + hydrogen atom ([H]); 87.0
C-H: CS(=O)C1[CH]SCS1 + hydrogen atom ([H]); 90.0
C-H: CS(=O)[C]1CSCS1 + hydrogen atom ([H]); 91.6
C-H: [CH2]S(=O)C1CSCS1 + hydrogen atom ([H]); 100.5

C[Si](C)(C)C1CSCS1

C-Si: C[Si](C)C + [CH]1CSCS1; 82.8
C-H: C[Si](C)(C)[C]1CSCS1 + hydrogen atom ([H]); 86.1
C-H: C[Si](C)(C)C1CS[CH]S1 + hydrogen atom ([H]); 86.5
C-H: C[Si](C)(C)C1[CH]SCS1 + hydrogen atom ([H]); 90.5
C-Si: methyl radical ([CH3]) + C[Si](C)C1CSCS1; 92.6
C-H: [CH2][Si](C)(C)C1CSCS1 + hydrogen atom ([H]); 101.4